Bond lengths and angles of N#Cc1c[nH]c2cc(CO)ccc12 (computed, gas phase, atoms numbered as in the SMILES, hydrogens last)

bond: length (Å)
- N1#C2: 1.159
- C2-C3: 1.418
- C3:C4: 1.373
- C4:N5: 1.365
- N5:C6: 1.379
- C6:C7: 1.394
- C7:C8: 1.385
- C8-C9: 1.509
- C9-O10: 1.417
- C8:C11: 1.410
- C11:C12: 1.382
- C12:C13: 1.399
- C13:C3: 1.438
- C13:C6: 1.406

angle: value (degrees)
- N1-C2-C3: 178.3
- C2-C3-C4: 126.2
- C2-C3-C13: 126.5
- C4-C3-C13: 107.2
- C3-C4-N5: 109.1
- C4-N5-C6: 109.7
- N5-C6-C7: 130.0
- N5-C6-C13: 107.5
- C7-C6-C13: 122.5
- C6-C7-C8: 117.4
- C7-C8-C9: 120.1
- C7-C8-C11: 120.5
- C9-C8-C11: 119.4
- C8-C9-O10: 113.5